Calculated deprotonation enthalpies (gas phase, 298.15 K, ±2 kJ/mol)

C=Cc1ncc(N)cn1

ion formed: atom | deprotonation enthalpy (kJ/mol)
C=Cc1ncc([NH-])cn1: N | 1474

C=Cc1ncc(NC(C)=O)cn1

C=Cc1ncc([N-]C(C)=O)cn1: N | 1411
C=Cc1ncc(NC([CH2-])=O)cn1: C | 1501

C=Cc1ncc(O)cn1

C=Cc1ncc([O-])cn1: O | 1398